Conformers of CS(=O)(=O)CC(=O)c1cccc(F)c1 (computed, isolated molecules, atoms numbered as in the SMILES, hydrogens last, ±0.4 kJ/mol)

conformer: shape | energy above the lowest (kJ/mol)
1: C1-S2-C5-C6 -62°; S2-C5-C6-O7 85°; C5-C6-C8-C9 15° | 0.00
2: C1-S2-C5-C6 -64°; S2-C5-C6-O7 84°; C5-C6-C8-C9 -165° | 1.29
3: C1-S2-C5-C6 -65°; S2-C5-C6-O7 30°; C5-C6-C8-C9 -8° | 9.23